**Electron affinities of radicals, computed (gas phase, 298.15 K, from a machine-learned potential, ±0.6 kcal/mol)**

radical: anion | electron affinity (kcal/mol)
NC(=O)[CH]CCO: NC(=O)[CH-]CCO | 43.5
CC(=O)OC1CC[C](C#N)CC1S(C)(=O)=O: CC(=O)OC1CC[C-](C#N)CC1S(C)(=O)=O | 44.3
[CH2]C(=O)OCC(=O)C=Cc1ccc(C)cc1: [CH2-]C(=O)OCC(=O)C=Cc1ccc(C)cc1 | 51.4
CC(=O)O[CH]C(=O)C=Cc1ccc(C)cc1: CC(=O)O[CH-]C(=O)C=Cc1ccc(C)cc1 | 52.2
C=C[C]1C(=O)NC(=O)C1c1ccc(Cl)cc1: C=C[C-]1C(=O)NC(=O)C1c1ccc(Cl)cc1 | 57.2
[CH2]C(=O)OC1CCC(C#N)CC1S(C)(=O)=O: [CH2-]C(=O)OC1CCC(C#N)CC1S(C)(=O)=O | 60.1
C=CC1[C](c2ccc(Cl)cc2)C(=O)NC1=O: C=CC1C(=O)NC(=O)[C-]1c1ccc(Cl)cc1 | 60.7
CC(=O)OC1CCC(C#N)C[C]1S(C)(=O)=O: CC(=O)OC1CCC(C#N)C[C-]1S(C)(=O)=O | 62.2
[CH2]S(=O)(=O)C1CC(C#N)CCC1OC(C)=O: [CH2-]S(=O)(=O)C1CC(C#N)CCC1OC(C)=O | 63.7
[NH]C(=O)CCCO: [NH-]C(=O)CCCO | 77.2